# Bond dissociation enthalpies (computed, isolated molecules, 298.15 K, some bonds left out, ±0.5 kcal/mol)

## CP(C)CCCBr

bond: radicals formed | bond dissociation enthalpy (kcal/mol)
- C-Br: [CH2]CCP(C)C + [Br] (bromine atom) | 71.6
- C-P: C[P]C + [CH2]CCBr | 73.0
- C-P: [CH3] (methyl radical) + C[P]CCCBr | 74.1
- C-C: [CH2]P(C)C + [CH2]CBr | 82.1
- C-C: [CH2]CP(C)C + [CH2]Br | 88.4
- C-H: CP(C)C[CH]CBr + [H] (hydrogen atom) | 94.6
- C-H: CP(C)[CH]CCBr + [H] (hydrogen atom) | 95.2
- C-H: [CH2]P(C)CCCBr + [H] (hydrogen atom) | 97.5
- C-H: CP(C)CC[CH]Br + [H] (hydrogen atom) | 98.8

## CP(C)CCCC=O

- C-P: C[P]C + [CH2]CCC=O | 72.8
- C-P: [CH3] (methyl radical) + C[P]CCCC=O | 74.5
- C-C: [CH2]CP(C)C + [CH2]C=O | 81.3
- C-C: [CH2]P(C)C + [CH2]CC=O | 84.0
- C-C: [CH2]CCP(C)C + [CH]=O (formyl radical) | 84.0
- C-H: CP(C)CCC[C]=O + [H] (hydrogen atom) | 89.3
- C-H: CP(C)CC[CH]C=O + [H] (hydrogen atom) | 90.0
- C-H: CP(C)[CH]CCC=O + [H] (hydrogen atom) | 95.4
- C-H: [CH2]P(C)CCCC=O + [H] (hydrogen atom) | 97.5
- C-H: CP(C)C[CH]CC=O + [H] (hydrogen atom) | 97.9

## CP(C)CCCCF

- C-P: C[P]C + [CH2]CCCF | 72.6
- C-P: [CH3] (methyl radical) + C[P]CCCCF | 74.4
- C-C: [CH2]P(C)C + [CH2]CCF | 84.0
- C-C: [CH2]CP(C)C + [CH2]CF | 88.6
- C-C: [CH2]CCP(C)C + [CH2]F | 92.1
- C-H: CP(C)[CH]CCCF + [H] (hydrogen atom) | 95.5
- C-H: [CH2]P(C)CCCCF + [H] (hydrogen atom) | 97.4
- C-H: CP(C)C[CH]CCF + [H] (hydrogen atom) | 97.5
- C-H: CP(C)CCC[CH]F + [H] (hydrogen atom) | 99.6
- C-H: CP(C)CC[CH]CF + [H] (hydrogen atom) | 100.0
- C-F: [CH2]CCCP(C)C + [F] (fluorine atom) | 113.2

## CP(C)CCCS(C)=O

- C-S: CP(C)CCC[S]=O + [CH3] (methyl radical) | 54.2
- C-S: [CH2]CCP(C)C + C[S]=O | 54.5
- C-P: C[P]C + [CH2]CCS(C)=O | 72.7
- C-P: [CH3] (methyl radical) + C[P]CCCS(C)=O | 74.3
- C-C: [CH2]P(C)C + [CH2]CS(C)=O | 82.6
- C-C: [CH2]CP(C)C + [CH2]S(C)=O | 88.2
- C-H: CP(C)[CH]CCS(C)=O + [H] (hydrogen atom) | 94.2
- C-H: CP(C)C[CH]CS(C)=O + [H] (hydrogen atom) | 95.6
- C-H: [CH2]P(C)CCCS(C)=O + [H] (hydrogen atom) | 97.5
- C-H: CP(C)CC[CH]S(C)=O + [H] (hydrogen atom) | 97.9
- C-H: [CH2]S(=O)CCCP(C)C + [H] (hydrogen atom) | 101.1

## CS(=O)(=O)CCCC(=O)OO

- O-O: CS(=O)(=O)CCCC([O])=O + [OH] (hydroxyl radical) | 45.8
- C-S: [CH3] (methyl radical) + O=C(CCC[S](=O)=O)OO | 71.6
- C-S: C[S](=O)=O + [CH2]CCC(=O)OO | 72.2
- C-O: CS(=O)(=O)CCC[C]=O + [O]O | 82.1
- C-C: [CH2]CS(C)(=O)=O + [CH2]C(=O)OO | 85.1
- C-C: [CH2]S(C)(=O)=O + [CH2]CC(=O)OO | 92.9
- C-H: CS(=O)(=O)CC[CH]C(=O)OO + [H] (hydrogen atom) | 94.9
- O-H: CS(=O)(=O)CCCC(=O)O[O] + [H] (hydrogen atom) | 96.4
- C-H: CS(=O)(=O)C[CH]CC(=O)OO + [H] (hydrogen atom) | 97.7
- C-H: CS(=O)(=O)[CH]CCC(=O)OO + [H] (hydrogen atom) | 100.9
- C-H: [CH2]S(=O)(=O)CCCC(=O)OO + [H] (hydrogen atom) | 104.3

## CS(=O)(=O)CCCC1CC1

- C-S: [CH3] (methyl radical) + O=[S](=O)CCCC1CC1 | 71.3
- C-S: C[S](=O)=O + [CH2]CCC1CC1 | 72.6
- C-C: [CH2]CS(C)(=O)=O + [CH2]C1CC1 | 86.0
- C-C: [CH2]S(C)(=O)=O + [CH2]CC1CC1 | 93.0
- C-H: CS(=O)(=O)CC[CH]C1CC1 + [H] (hydrogen atom) | 97.3
- C-H: CS(=O)(=O)C[CH]CC1CC1 + [H] (hydrogen atom) | 97.5
- C-C: [CH2]CCS(C)(=O)=O + [CH]1CC1 | 98.9
- C-H: CS(=O)(=O)[CH]CCC1CC1 + [H] (hydrogen atom) | 99.6
- C-H: [CH2]S(=O)(=O)CCCC1CC1 + [H] (hydrogen atom) | 104.7
- C-H: CS(=O)(=O)CCC[C]1CC1 + [H] (hydrogen atom) | 106.0
- C-H: CS(=O)(=O)CCCC1[CH]C1 + [H] (hydrogen atom) | 108.9

## CS(=O)(=O)CCCC=[N+]=[N-]

- C-C: [CH2]CS(C)(=O)=O + [CH2]C=[N+]=[N-] | 70.8
- C-S: [CH3] (methyl radical) + [N-]=[N+]=CCCC[S](=O)=O | 71.6
- C-S: C[S](=O)=O + [CH2]CCC=[N+]=[N-] | 72.6
- C-H: CS(=O)(=O)CC[CH]C=[N+]=[N-] + [H] (hydrogen atom) | 73.9
- C-C: [CH2]CCS(C)(=O)=O + [CH]=[N+]=[N-] | 86.7
- C-C: [CH2]S(C)(=O)=O + [CH2]CC=[N+]=[N-] | 93.6
- C-H: CS(=O)(=O)CCC[C]=[N+]=[N-] + [H] (hydrogen atom) | 96.7
- C-H: CS(=O)(=O)C[CH]CC=[N+]=[N-] + [H] (hydrogen atom) | 98.2
- C-H: CS(=O)(=O)[CH]CCC=[N+]=[N-] + [H] (hydrogen atom) | 100.8
- C-H: [CH2]S(=O)(=O)CCCC=[N+]=[N-] + [H] (hydrogen atom) | 104.8

## CS(=O)(=O)CCCCC#N

- C-S: [CH3] (methyl radical) + N#CCCCC[S](=O)=O | 72.0
- C-S: C[S](=O)=O + [CH2]CCCC#N | 72.9
- C-C: [CH2]CCS(C)(=O)=O + [CH2]C#N | 84.7
- C-C: [CH2]CS(C)(=O)=O + [CH2]CC#N | 90.9
- C-H: CS(=O)(=O)CCC[CH]C#N + [H] (hydrogen atom) | 93.3
- C-C: [CH2]S(C)(=O)=O + [CH2]CCC#N | 93.9
- C-H: CS(=O)(=O)C[CH]CCC#N + [H] (hydrogen atom) | 97.8
- C-H: CS(=O)(=O)[CH]CCCC#N + [H] (hydrogen atom) | 99.3
- C-H: CS(=O)(=O)CC[CH]CC#N + [H] (hydrogen atom) | 99.9
- C-H: [CH2]S(=O)(=O)CCCCC#N + [H] (hydrogen atom) | 104.7
- C-C: [CH2]CCCS(C)(=O)=O + [C]#N | 122.4